## Computed vibrations (isolated molecules, harmonic)

### CN(c1ccnc(Cl)c1)[C@@H]1N[C@H](N)[C@@H](CCc2ccn[nH]2)N1, C14H20ClN7

Vibrational wavenumbers, cm⁻¹: 18, 27, 33, 50, 79, 90, 107, 115, 128, 164, 174, 190, 201, 214, 238, 251, 264, 314, 331, 358, 375, 380, 431, 446, 458, 496, 530, 558, 572, 620, 623, 632, 654, 699, 710, 726, 739, 742, 777, 803, 819, 834, 852, 865, 874, 891, 897, 937, 946, 968, 983, 988, 1001, 1019, 1043, 1055, 1058, 1070, 1111, 1117, 1124, 1134, 1141, 1151, 1159, 1169, 1173, 1216, 1233, 1242, 1258, 1276, 1297, 1311, 1314, 1316, 1333, 1359, 1368, 1378, 1383, 1391, 1404, 1411, 1440, 1450, 1455, 1461, 1466, 1481, 1486, 1497, 1500, 1507, 1522, 1541, 1587, 1616, 1643, 1656, 2952, 3017, 3020, 3025, 3046, 3072, 3073, 3099, 3104, 3148, 3180, 3214, 3236, 3251, 3268, 3499, 3509, 3517, 3584, 3593
Zero-point energy: 920.5 kJ/mol
Entropy at 298.15 K (vibrations below 60 cm^-1 counted as 60): 615.0 J/(mol K)
Rotational constants (GHz): 0.450, 0.125, 0.105

### NCCCCCCC(N)=O, C7H16N2O

Vibrational wavenumbers, cm⁻¹: 31, 54, 66, 79, 133, 167, 187, 195, 253, 277, 298, 375, 422, 435, 499, 513, 601, 664, 742, 780, 804, 840, 875, 896, 940, 968, 1022, 1053, 1057, 1080, 1108, 1120, 1134, 1143, 1199, 1255, 1275, 1298, 1308, 1329, 1346, 1378, 1394, 1397, 1400, 1416, 1426, 1469, 1490, 1492, 1496, 1500, 1513, 1628, 1664, 1765, 3010, 3014, 3021, 3031, 3032, 3049, 3052, 3064, 3069, 3078, 3095, 3104, 3493, 3576, 3610, 3752
Zero-point energy: 617.8 kJ/mol
Entropy at 298.15 K (vibrations below 60 cm^-1 counted as 60): 460.1 J/(mol K)
Rotational constants (GHz): 1.640, 0.796, 0.629

### O=C(CCO)O/N=C/c1ccccc1, C10H11NO3

Vibrational wavenumbers, cm⁻¹: 19, 38, 57, 60, 100, 150, 183, 195, 238, 284, 323, 386, 408, 454, 506, 520, 530, 587, 626, 650, 701, 703, 770, 845, 862, 888, 926, 936, 957, 984, 995, 1001, 1013, 1018, 1048, 1079, 1102, 1108, 1160, 1175, 1197, 1222, 1239, 1266, 1329, 1358, 1375, 1394, 1403, 1438, 1457, 1483, 1514, 1534, 1624, 1653, 1671, 1819, 3030, 3058, 3107, 3113, 3122, 3176, 3188, 3198, 3208, 3213, 3800
Zero-point energy: 519.0 kJ/mol
Entropy at 298.15 K (vibrations below 60 cm^-1 counted as 60): 483.6 J/(mol K)
Rotational constants (GHz): 2.878, 0.223, 0.209

### O=C(CCO)O/N=C\c1ccccc1, C10H11NO3

Vibrational wavenumbers, cm⁻¹: 13, 20, 45, 68, 121, 152, 182, 210, 244, 297, 360, 408, 416, 476, 501, 525, 570, 596, 626, 667, 702, 738, 773, 822, 858, 881, 911, 926, 952, 958, 995, 1009, 1013, 1018, 1053, 1078, 1108, 1114, 1148, 1178, 1209, 1215, 1222, 1263, 1324, 1355, 1380, 1397, 1404, 1437, 1457, 1483, 1513, 1530, 1625, 1648, 1678, 1827, 3031, 3054, 3103, 3112, 3155, 3179, 3188, 3200, 3211, 3265, 3800
Zero-point energy: 520.4 kJ/mol
Entropy at 298.15 K (vibrations below 60 cm^-1 counted as 60): 478.0 J/(mol K)
Rotational constants (GHz): 1.931, 0.280, 0.248

### C[C@@H]1CC[C@@H](C(F)(F)F)[C@@H](C2CC2)C1, C11H17F3

Vibrational wavenumbers, cm⁻¹: 67, 79, 94, 118, 139, 172, 220, 236, 257, 279, 297, 307, 333, 365, 420, 434, 503, 523, 567, 594, 648, 719, 758, 794, 816, 836, 850, 886, 913, 921, 954, 960, 987, 993, 1038, 1052, 1058, 1080, 1086, 1102, 1110, 1137, 1145, 1167, 1179, 1205, 1212, 1228, 1238, 1262, 1288, 1301, 1309, 1324, 1339, 1345, 1356, 1378, 1391, 1410, 1414, 1425, 1446, 1476, 1483, 1496, 1505, 1506, 1508, 1520, 3003, 3006, 3020, 3027, 3031, 3040, 3050, 3069, 3073, 3098, 3100, 3109, 3138, 3150, 3167, 3226, 3242
Zero-point energy: 700.5 kJ/mol
Entropy at 298.15 K (vibrations below 60 cm^-1 counted as 60): 475.1 J/(mol K)
Rotational constants (GHz): 0.923, 0.560, 0.403

### C[C@@H]1CC[C@@H](C(F)(F)F)[C@H](C2CC2)C1, C11H17F3

Vibrational wavenumbers, cm⁻¹: 60, 73, 97, 117, 144, 178, 207, 233, 254, 258, 298, 311, 339, 388, 439, 458, 473, 496, 534, 566, 583, 710, 774, 797, 831, 843, 846, 889, 914, 930, 954, 971, 982, 1009, 1040, 1055, 1069, 1080, 1099, 1107, 1123, 1136, 1140, 1166, 1191, 1203, 1210, 1222, 1228, 1264, 1283, 1289, 1299, 1313, 1346, 1348, 1360, 1377, 1390, 1409, 1414, 1417, 1436, 1475, 1485, 1497, 1504, 1505, 1507, 1520, 2994, 3001, 3011, 3015, 3028, 3031, 3042, 3069, 3073, 3101, 3108, 3109, 3138, 3144, 3150, 3226, 3242
Zero-point energy: 699.5 kJ/mol
Entropy at 298.15 K (vibrations below 60 cm^-1 counted as 60): 477.8 J/(mol K)
Rotational constants (GHz): 0.872, 0.569, 0.380